## Deprotonation enthalpies (computed, gas phase, 298.15 K, ±0.5 kcal/mol)

### C#CCC(CF)=NC

ion formed: atom, deprotonation enthalpy (kcal/mol)
[C-]#CCC(CF)=NC: C, 371.6

### C#CCCC(=NC)C(=C)C

[C-]#CCCC(=NC)C(=C)C: C, 375.9

### C#CCCC(=NC)c1ccc(OC)cc1

[C-]#CCCC(=NC)c1ccc(OC)cc1: C, 374.1